Calculated geometry (isolated molecules, Å, at the energy minimum)

C#C[C@@H](C=C)S/C=C\[N+](=O)[O-], C7H7NO2S:

Rotational constants (GHz): 1.978, 0.494, 0.485

18
C#C[C@@H](C=C)S/C=C\[N+](=O)[O-]
C -1.478 0.007 -2.574
C -1.169 -0.634 -1.601
C -0.766 -1.375 -0.414
C 0.633 -1.918 -0.469
C 1.503 -1.680 -1.447
S -1.009 -0.367 1.114
C 0.090 0.903 0.735
C 0.370 1.987 1.470
N -0.253 2.220 2.739
O -1.054 1.379 3.145
O 0.054 3.243 3.337
H -1.771 0.564 -3.429
H -1.468 -2.195 -0.248
H 0.914 -2.520 0.386
H 2.500 -2.093 -1.408
H 1.234 -1.082 -2.307
H 0.607 0.806 -0.211
H 1.064 2.756 1.182

C#C[C@@H](C=C)S/C=C/c1ccc(C#N)cc1, C14H11NS:

Rotational constants (GHz): 1.071, 0.187, 0.177

27
C#C[C@@H](C=C)S/C=C/c1ccc(C#N)cc1
C 2.077 -3.640 -0.823
C 2.209 -3.093 0.243
C 2.352 -2.402 1.518
C 3.171 -1.145 1.449
C 3.646 -0.605 0.330
S 0.709 -2.049 2.262
C 0.054 -1.011 1.027
C -0.818 -0.029 1.299
C -1.484 0.797 0.292
C -2.116 1.977 0.698
C -2.735 2.812 -0.219
C -2.737 2.471 -1.571
C -3.375 3.326 -2.527
N -3.889 4.017 -3.302
C -2.123 1.288 -1.992
C -1.510 0.461 -1.068
H 1.966 -4.144 -1.751
H 2.795 -3.086 2.246
H 3.332 -0.665 2.406
H 3.487 -1.072 -0.633
H 4.211 0.315 0.360
H 0.354 -1.249 0.013
H -1.045 0.200 2.334
H -2.113 2.245 1.746
H -3.217 3.723 0.105
H -2.140 1.022 -3.039
H -1.062 -0.463 -1.405

C#C[C@@H](C=C)S/C=C/c1ccc(C)cc1, C14H14S:

Rotational constants (GHz): 1.129, 0.223, 0.213

29
C#C[C@@H](C=C)S/C=C/c1ccc(C)cc1
C -0.782 -4.178 -0.156
C -0.017 -3.912 0.736
C 0.906 -3.550 1.802
C 2.315 -3.306 1.343
C 2.709 -3.262 0.072
S 0.288 -2.094 2.740
C 0.252 -0.908 1.461
C -0.715 0.016 1.386
C -0.757 1.125 0.431
C 0.337 1.496 -0.361
C 0.235 2.539 -1.266
C -0.953 3.261 -1.412
C -1.035 4.416 -2.368
C -2.039 2.897 -0.621
C -1.942 1.850 0.287
H -1.466 -4.417 -0.932
H 0.907 -4.335 2.562
H 3.020 -3.127 2.146
H 2.013 -3.434 -0.737
H 3.741 -3.064 -0.176
H 1.088 -0.928 0.773
H -1.549 -0.050 2.076
H 1.279 0.976 -0.257
H 1.096 2.809 -1.865
H -0.543 4.183 -3.311
H -0.547 5.298 -1.952
H -2.070 4.678 -2.579
H -2.971 3.439 -0.714
H -2.800 1.583 0.891